# Bond lengths and angles of CC(=O)Nc1c[nH]c2cc(F)ccc12 (computed, isolated molecules, atoms numbered as in the SMILES, hydrogens last)

bond: length (Å)
- C1-C2: 1.508
- C2=O3: 1.218
- C2-N4: 1.363
- N4-C5: 1.397
- C5:C6: 1.368
- C6:N7: 1.385
- N7:C8: 1.365
- C8:C9: 1.396
- C9:C10: 1.376
- C10-F11: 1.346
- C10:C12: 1.398
- C12:C13: 1.383
- C13:C14: 1.400
- C14:C5: 1.434
- C14:C8: 1.412

angle: value (degrees)
- C1-C2-O3: 122.3
- C1-C2-N4: 115.3
- O3-C2-N4: 122.4
- C2-N4-C5: 124.9
- N4-C5-C6: 128.7
- N4-C5-C14: 123.5
- C6-C5-C14: 107.8
- C5-C6-N7: 108.3
- C6-N7-C8: 109.9
- N7-C8-C9: 130.2
- N7-C8-C14: 107.6
- C9-C8-C14: 122.2
- C8-C9-C10: 116.0
- C9-C10-F11: 118.4